Bond strengths of OCc1cccc(CCC2CC2)c1, computed (gas phase, 298.15 K, ±2 kJ/mol):

bond: radicals formed | bond dissociation enthalpy (kJ/mol)
C-O: hydroxyl radical ([OH]) + [CH2]c1cccc(CCC2CC2)c1 | 340.3
C-C: [CH2]O + [c]1cccc(CCC2CC2)c1 | 414.2
C-C: OCc1c[c]ccc1 + [CH2]CC1CC1 | 431.4
C-C: [CH2]c1cccc(CO)c1 + [CH2]C1CC1 | 313.9
C-C: [CH2]Cc1cccc(CO)c1 + [CH]1CC1 | 414.9
O-H: [O]Cc1cccc(CCC2CC2)c1 + hydrogen atom ([H]) | 439.7
C-H: O[CH]c1cccc(CCC2CC2)c1 + hydrogen atom ([H]) | 349.5
C-H: OCc1[c]ccc(CCC2CC2)c1 + hydrogen atom ([H]) | 472.4
C-H: OCc1c[c]cc(CCC2CC2)c1 + hydrogen atom ([H]) | 470.7
C-H: OCc1cc[c]c(CCC2CC2)c1 + hydrogen atom ([H]) | 471.1
C-H: OCc1cccc([CH]CC2CC2)c1 + hydrogen atom ([H]) | 373.8
C-H: OCc1cccc(C[CH]C2CC2)c1 + hydrogen atom ([H]) | 408.7
C-H: OCc1cccc(CC[C]2CC2)c1 + hydrogen atom ([H]) | 444.1
C-H: OCc1cccc(CCC2[CH]C2)c1 + hydrogen atom ([H]) | 455.2
C-H: OCc1[c]c(CCC2CC2)ccc1 + hydrogen atom ([H]) | 472.2